Heats of reaction (computed, isolated molecules, 298.15 K, ±0.9 kcal/mol)

reaction,type,ΔH (kcal/mol),ΔG (kcal/mol),log10 K
CC(=O)NC(CCC#N)CCc1ccccc1 + ClCl = CC(=O)NC(CCC#N)CC(Cl)c1ccccc1 + Cl,chlorination of a saturated carbon,-29.4,-28.8,21.1
CC(=O)NC(CCC#N)CCc1ccccc1 + C = CC(=O)NCCCc1ccccc1 + CCCC#N,exchange of groups with methane,5.4,2.9,-2.1
CC(=O)NC(CCC(N)=O)CCc1ccccc1 + ClCl = NC(=O)CCC(CCc1ccccc1)NC(=O)CCl + Cl,chlorination of a saturated carbon,-23.2,-23.9,17.5
CC(=O)NC(CCC(N)=O)CCc1ccccc1 + O[N+](=O)[O-] = CC(=O)NC(CCC(N)=O)CCc1ccccc1[N+](=O)[O-] + O,nitration of the aromatic ring with nitric acid,-25.8,-25.5,18.7
CC(=O)NC(CCC1CC1)CC(N)=O + [H][H] = CCCCCC(CC(N)=O)NC(C)=O,opening of the three-membered ring with hydrogen,-35.1,-27.2,19.9
CC(=O)NC(CCC1CC1)CC(N)=O + O = CC(=O)NC(CCC1CC1)CC(=O)O + N,hydrolysis of the C(=O)-N bond,3.0,3.5,-2.6